## Computed bond strengths (isolated molecules, 298.15 K, machine-learned potential, ±0.6 kcal/mol)

### CN(C)N=CC=Cc1ccc(C#N)cc1

bond: radicals formed | bond dissociation enthalpy (kcal/mol)
N-N: C[N]C + [N]=CC=Cc1ccc(C#N)cc1 | 61.0
C-N: [CH3] + C[N]N=CC=Cc1ccc(C#N)cc1 | 63.5
C-H: [CH2]N(C)N=CC=Cc1ccc(C#N)cc1 + [H] | 90.3
C-H: CN(C)N=[C]C=Cc1ccc(C#N)cc1 + [H] | 101.5
C-H: CN(C)N=C[C]=Cc1ccc(C#N)cc1 + [H] | 102.7
C-H: CN(C)N=CC=[C]c1ccc(C#N)cc1 + [H] | 104.8
C-C: [CH]=NN(C)C + [CH]=Cc1ccc(C#N)cc1 | 109.1
C-H: CN(C)N=CC=Cc1[c]cc(C#N)cc1 + [H] | 112.7
C-H: CN(C)N=CC=Cc1c[c]c(C#N)cc1 + [H] | 114.2
C-C: [CH]=CC=NN(C)C + N#Cc1cc[c]cc1 | 119.2
C-C: CN(C)N=CC=Cc1cc[c]cc1 + [C]#N | 134.6

### C=Cc1cc(COC2CC3NCCCC32C)ccc1C

C-O: [CH2]c1ccc(C)c(C=C)c1 + CC12CCCNC1CC2[O] | 71.1
C-H: C=Cc1cc([CH]OC2CC3NCCCC32C)ccc1C + [H] | 86.6
C-H: [CH2]c1ccc(COC2CC3NCCCC32C)cc1C=C + [H] | 89.5
C-O: C=Cc1cc(C[O])ccc1C + CC12[CH]CC1NCCC2 | 91.0
C-H: C=Cc1cc(COC2CC3N[CH]CCC32C)ccc1C + [H] | 91.1
C-C: C=Cc1cc(COC2CC3NCCC[C]32)ccc1C + [CH3] | 92.6
N-H: C=Cc1cc(COC2CC3[N]CCCC32C)ccc1C + [H] | 94.2
C-H: C=Cc1cc(COC2C[C]3NCCCC32C)ccc1C + [H] | 95.4
C-H: C=Cc1cc(CO[C]2CC3NCCCC23C)ccc1C + [H] | 96.5
C-H: C=Cc1cc(COC2CC3NCC[CH]C32C)ccc1C + [H] | 98.1
C-H: C=Cc1cc(COC2CC3NC[CH]CC32C)ccc1C + [H] | 98.1
C-C: C=Cc1c[c]ccc1C + [CH2]OC1CC2NCCCC21C | 100.0
C-H: [CH2]C12CCCNC1CC2OCc1ccc(C)c(C=C)c1 + [H] | 100.0
C-H: C=[C]c1cc(COC2CC3NCCCC32C)ccc1C + [H] | 101.6
C-C: C=Cc1[c]ccc(COC2CC3NCCCC32C)c1 + [CH3] | 101.6
C-H: C=Cc1cc(COC2[CH]C3NCCCC32C)ccc1C + [H] | 102.5
C-H: [CH]=Cc1cc(COC2CC3NCCCC32C)ccc1C + [H] | 111.3
C-H: C=Cc1cc(COC2CC3NCCCC32C)c[c]c1C + [H] | 112.4
C-H: C=Cc1[c]c(COC2CC3NCCCC32C)ccc1C + [H] | 112.6
C-H: C=Cc1cc(COC2CC3NCCCC32C)[c]cc1C + [H] | 112.8
C-C: [CH]=C + Cc1[c]cc(COC2CC3NCCCC32C)cc1 | 114.9

### CC(C)(C)C(O)C=CC(=O)[Si](C)(C)C

C-C: C[C](C)C + C[Si](C)(C)C(=O)C=C[CH]O | 54.3
C-H: CC(C)(C)[C](O)C=CC(=O)[Si](C)(C)C + [H] | 64.8
C-Si: CC(C)(C)C(O)C=C[C]=O + C[Si](C)C | 76.9
C-O: CC(C)(C)[CH]C=CC(=O)[Si](C)(C)C + [OH] | 79.2
C-C: [CH]=CC(O)C(C)(C)C + C[Si](C)(C)[C]=O | 87.9
C-C: [CH3] + C[C](C)C(O)C=CC(=O)[Si](C)(C)C | 88.6
C-Si: C[Si](C)C(=O)C=CC(O)C(C)(C)C + [CH3] | 89.7
C-C: CC(C)(C)[CH]O + [CH]=CC(=O)[Si](C)(C)C | 97.7
C-H: [CH2][Si](C)(C)C(=O)C=CC(O)C(C)(C)C + [H] | 101.6
C-H: [CH2]C(C)(C)C(O)C=CC(=O)[Si](C)(C)C + [H] | 102.7
C-H: CC(C)(C)C(O)[C]=CC(=O)[Si](C)(C)C + [H] | 105.6
C-H: CC(C)(C)C(O)C=[C]C(=O)[Si](C)(C)C + [H] | 105.8
O-H: CC(C)(C)C([O])C=CC(=O)[Si](C)(C)C + [H] | 106.3

### FC1CCC(Cl)C1

C-Cl: FC1C[CH]CC1 + [Cl] | 82.8
C-H: FC1CC[C](Cl)C1 + [H] | 95.3
C-H: FC1[CH]C(Cl)CC1 + [H] | 97.5
C-H: FC1C[CH]C(Cl)C1 + [H] | 97.6
C-H: FC1[CH]CC(Cl)C1 + [H] | 98.4
C-H: F[C]1CCC(Cl)C1 + [H] | 99.0
C-F: [F] + ClC1C[CH]CC1 | 112.4

### Nc1cccc(C=CC[N+](=O)[O-])c1

C-N: [CH2]C=Cc1cccc(N)c1 + O=[N+][O-] | 42.0
C-H: Nc1cccc(C=C[CH][N+](=O)[O-])c1 + [H] | 78.8
N-H: [NH]c1cccc(C=CC[N+](=O)[O-])c1 + [H] | 91.6
C-C: [CH]=Cc1cccc(N)c1 + [CH2][N+](=O)[O-] | 101.2
C-H: Nc1cccc([C]=CC[N+](=O)[O-])c1 + [H] | 104.5
C-N: [NH2] + O=[N+]([O-])CC=Cc1c[c]ccc1 | 104.6
C-H: Nc1cccc(C=[C]C[N+](=O)[O-])c1 + [H] | 111.0
C-H: Nc1c[c]cc(C=CC[N+](=O)[O-])c1 + [H] | 112.8
C-H: Nc1[c]c(C=CC[N+](=O)[O-])ccc1 + [H] | 113.0
C-H: Nc1cc[c]c(C=CC[N+](=O)[O-])c1 + [H] | 113.5
C-H: Nc1[c]ccc(C=CC[N+](=O)[O-])c1 + [H] | 113.6
C-C: Nc1c[c]ccc1 + [CH]=CC[N+](=O)[O-] | 117.7

### C#Cc1ncc(NC(=O)C2CC(CCO)SC2C(F)(F)F)nn1

C-C: C#Cc1ncc(NC(=O)C2C[CH]SC2C(F)(F)F)nn1 + [CH2]CO | 86.5
C-C: C#Cc1ncc(NC(=O)C2CC([CH2])SC2C(F)(F)F)nn1 + [CH2]O | 87.2
C-C: C#Cc1ncc(NC(=O)C2[CH]SC(CCO)C2)nn1 + F[C](F)F | 87.9
C-C: C#Cc1ncc(N[C]=O)nn1 + OCCC1C[CH]C(C(F)(F)F)S1 | 88.0
C-N: C#Cc1ncc([NH])nn1 + O=[C]C1CC(CCO)SC1C(F)(F)F | 88.6
C-H: C#Cc1ncc(NC(=O)C2CC(CCO)S[C]2C(F)(F)F)nn1 + [H] | 90.2
C-H: C#Cc1ncc(NC(=O)C2C[C](CCO)SC2C(F)(F)F)nn1 + [H] | 93.0
C-H: C#Cc1ncc(NC(=O)[C]2CC(CCO)SC2C(F)(F)F)nn1 + [H] | 94.1
C-H: C#Cc1ncc(NC(=O)C2CC(C[CH]O)SC2C(F)(F)F)nn1 + [H] | 94.2
C-O: C#Cc1ncc(NC(=O)C2CC(C[CH2])SC2C(F)(F)F)nn1 + [OH] | 94.8
C-H: C#Cc1ncc(NC(=O)C2[CH]C(CCO)SC2C(F)(F)F)nn1 + [H] | 98.2
C-H: C#Cc1ncc(NC(=O)C2CC([CH]CO)SC2C(F)(F)F)nn1 + [H] | 99.7
N-H: C#Cc1ncc([N]C(=O)C2CC(CCO)SC2C(F)(F)F)nn1 + [H] | 104.2
O-H: C#Cc1ncc(NC(=O)C2CC(CC[O])SC2C(F)(F)F)nn1 + [H] | 106.1
C-H: C#Cc1n[c]c(NC(=O)C2CC(CCO)SC2C(F)(F)F)nn1 + [H] | 107.1
C-N: C#Cc1nc[c]nn1 + [NH]C(=O)C1CC(CCO)SC1C(F)(F)F | 113.1
C-F: C#Cc1ncc(NC(=O)C2CC(CCO)SC2[C](F)F)nn1 + [F] | 128.3
C-H: [C]#Cc1ncc(NC(=O)C2CC(CCO)SC2C(F)(F)F)nn1 + [H] | 134.2
C-C: [C]#C + O=C(Nc1cn[c]nn1)C1CC(CCO)SC1C(F)(F)F | 135.4

### CSCOC(=O)c1cccc(F)c1

C-S: C[S] + [CH2]OC(=O)c1cccc(F)c1 | 71.9
C-S: [CH3] + O=C(OC[S])c1cccc(F)c1 | 73.7
C-O: [CH2]SC + [O]C(=O)c1cccc(F)c1 | 81.5
C-H: CS[CH]OC(=O)c1cccc(F)c1 + [H] | 94.5
C-H: [CH2]SCOC(=O)c1cccc(F)c1 + [H] | 94.9
C-O: CSC[O] + O=[C]c1cccc(F)c1 | 97.9
C-C: CSCO[C]=O + Fc1c[c]ccc1 | 107.2
C-H: CSCOC(=O)c1c[c]cc(F)c1 + [H] | 113.4
C-H: CSCOC(=O)c1[c]ccc(F)c1 + [H] | 114.9
C-H: CSCOC(=O)c1cc[c]c(F)c1 + [H] | 115.4
C-H: CSCOC(=O)c1[c]c(F)ccc1 + [H] | 116.5
C-F: CSCOC(=O)c1c[c]ccc1 + [F] | 126.2

### CC(=O)CNCC1CC1

C-H: CC(=O)[CH]NCC1CC1 + [H] | 75.5
C-C: C[C]=O + [CH2]NCC1CC1 | 76.4
C-N: [CH2]C(C)=O + [NH]CC1CC1 | 77.8
C-N: CC(=O)C[NH] + [CH2]C1CC1 | 80.7
C-C: [CH3] + O=[C]CNCC1CC1 | 83.9
C-H: CC(=O)CN[CH]C1CC1 + [H] | 91.3
C-C: [CH2]NCC(C)=O + [CH]1CC1 | 91.4
N-H: CC(=O)C[N]CC1CC1 + [H] | 95.8
C-H: [CH2]C(=O)CNCC1CC1 + [H] | 96.4
C-H: CC(=O)CNC[C]1CC1 + [H] | 107.5
C-H: CC(=O)CNCC1[CH]C1 + [H] | 108.9